Isomers, computed (gas phase, 298.15 K, ±0.2 kcal/mol):

**C6H6F2N2O2**

| isomer | enthalpy above the lowest of these (kcal/mol) |
| --- | --- |
| N#CC/C=N/OC(=O)CC(F)F | 0.0 |
| N#CC/C=N\OC(=O)CC(F)F | 0.0 |

**C8H11N**

| isomer | enthalpy above the lowest of these (kcal/mol) |
| --- | --- |
| N#CCC/C=C\C1CC1 | 0.0 |
| N#CCC/C=C/C1CC1 | 0.2 |

**C9H11NO3**

| isomer | enthalpy above the lowest of these (kcal/mol) |
| --- | --- |
| C=C/C=C(\C(N)=O)C(=O)CC(C)=O | 0.0 |
| C=C/C=C(/C(N)=O)C(=O)CC(C)=O | 1.9 |